Conformers (computed, isolated molecules, atoms numbered as in the SMILES, hydrogens last, machine-learned potential, ±0.004 eV):

COc1c([N+](=O)[O-])cnc(C)c1C#N:

conformer: shape, energy above the lowest (eV)
1: C1-O2-C3-C4 30°; C3-C4-N5-O6 41°, 0.000
2: C1-O2-C3-C4 -107°; C3-C4-N5-O6 40°, 0.010

COc1ccc([C@@H](Cl)CCc2ccccc2)cc1:

1: C1-O2-C3-C4 179°; C5-C6-C7-Cl8 -69°; C6-C7-C9-C10 59°; C7-C9-C10-C11 58°; C9-C10-C11-C12 66°, 0.000
2: C1-O2-C3-C4 -1°; C5-C6-C7-Cl8 121°; C6-C7-C9-C10 174°; C7-C9-C10-C11 -58°; C9-C10-C11-C12 -74°, 0.002
3: C1-O2-C3-C4 -179°; C5-C6-C7-Cl8 111°; C6-C7-C9-C10 60°; C7-C9-C10-C11 61°; C9-C10-C11-C12 -112°, 0.008
4: C1-O2-C3-C4 -1°; C5-C6-C7-Cl8 -62°; C6-C7-C9-C10 175°; C7-C9-C10-C11 -59°; C9-C10-C11-C12 104°, 0.011

COc1cccc(S(=O)(=O)NCS)c1:

1: C1-O2-C3-C4 -179°; C6-C7-S8-O9 157°; C7-S8-N11-C12 63°; S8-N11-C12-S13 176°; N11-C12-S13-H24 -64°, 0.000
2: C1-O2-C3-C4 0°; C6-C7-S8-O9 21°; C7-S8-N11-C12 62°; S8-N11-C12-S13 176°; N11-C12-S13-H24 -64°, 0.029
3: C1-O2-C3-C4 179°; C6-C7-S8-O9 -144°; C7-S8-N11-C12 -83°; S8-N11-C12-S13 -180°; N11-C12-S13-H24 -63°, 0.042
4: C1-O2-C3-C4 -179°; C6-C7-S8-O9 35°; C7-S8-N11-C12 -83°; S8-N11-C12-S13 -180°; N11-C12-S13-H24 -63°, 0.052